**Computed enthalpies of homolysis of C=CCNC(=O)CCc1ccccc1 (isolated molecules, 298.15 K, from a machine-learned potential, ±0.6 kcal/mol)**

bond: radicals formed, enthalpy of homolysis (kcal/mol)
- C-C: [CH]=C (vinyl radical) + [CH2]NC(=O)CCc1ccccc1, 94.9
- C-N: [CH2]C=C (allyl radical) + [NH]C(=O)CCc1ccccc1, 82.8
- C-N: C=CC[NH] + O=[C]CCc1ccccc1, 98.8
- C-C: C=CCN[C]=O + [CH2]Cc1ccccc1, 90.5
- C-C: [CH2]C(=O)NCC=C + [CH2]c1ccccc1 (benzyl radical), 76.6
- C-C: [CH2]CC(=O)NCC=C + [c]1ccccc1 (phenyl radical), 105.0
- C-H: [CH]=CCNC(=O)CCc1ccccc1 + [H] (hydrogen atom), 111.6
- C-H: C=[C]CNC(=O)CCc1ccccc1 + [H] (hydrogen atom), 109.0
- C-H: C=C[CH]NC(=O)CCc1ccccc1 + [H] (hydrogen atom), 80.1
- N-H: C=CC[N]C(=O)CCc1ccccc1 + [H] (hydrogen atom), 108.2
- C-H: C=CCNC(=O)[CH]Cc1ccccc1 + [H] (hydrogen atom), 96.1
- C-H: C=CCNC(=O)C[CH]c1ccccc1 + [H] (hydrogen atom), 89.3
- C-H: C=CCNC(=O)CCc1[c]cccc1 + [H] (hydrogen atom), 112.2
- C-H: C=CCNC(=O)CCc1c[c]ccc1 + [H] (hydrogen atom), 112.4
- C-H: C=CCNC(=O)CCc1cc[c]cc1 + [H] (hydrogen atom), 112.8